# Bond dissociation enthalpies (computed, isolated molecules, 298.15 K, machine-learned potential, ±0.5 kcal/mol)

## CC(=O)Oc1cccc2ccc(C(=O)O)cc12

bond,radicals formed,bond dissociation enthalpy (kcal/mol)
C-H,CC(=O)Oc1cccc2c[c]c(C(=O)O)cc12 + [H] (hydrogen atom),114.4
C-H,CC(=O)Oc1cccc2ccc(C(=O)O)[c]c12 + [H] (hydrogen atom),114.2
C-H,CC(=O)Oc1[c]ccc2ccc(C(=O)O)cc12 + [H] (hydrogen atom),113.9
C-H,CC(=O)Oc1cc[c]c2ccc(C(=O)O)cc12 + [H] (hydrogen atom),113.9
C-H,CC(=O)Oc1cccc2[c]cc(C(=O)O)cc12 + [H] (hydrogen atom),113.6
C-H,CC(=O)Oc1c[c]cc2ccc(C(=O)O)cc12 + [H] (hydrogen atom),113.1
O-H,CC(=O)Oc1cccc2ccc(C([O])=O)cc12 + [H] (hydrogen atom),109.5
C-O,CC(=O)Oc1cccc2ccc([C]=O)cc12 + [OH] (hydroxyl radical),109.4
C-C,CC(=O)Oc1cccc2cc[c]cc12 + O=[C]O,107.4
C-O,CC([O])=O + O=C(O)c1ccc2ccc[c]c2c1,100.3
C-H,[CH2]C(=O)Oc1cccc2ccc(C(=O)O)cc12 + [H] (hydrogen atom),98.7
C-C,[CH3] (methyl radical) + O=[C]Oc1cccc2ccc(C(=O)O)cc12,93.7
C-O,C[C]=O (acetyl radical) + [O]c1cccc2ccc(C(=O)O)cc12,70.5

## N=CCCN

bond,radicals formed,bond dissociation enthalpy (kcal/mol)
N-H,[NH]CCC=N + [H] (hydrogen atom),99.9
C-H,N=[C]CCN + [H] (hydrogen atom),95.1
C-H,N=CC[CH]N + [H] (hydrogen atom),92.1
C-C,[CH]=N + [CH2]CN,90.1
N-H,[N]=CCCN + [H] (hydrogen atom),89.6
C-H,N=C[CH]CN + [H] (hydrogen atom),89.3
C-N,[CH2]CC=N + [NH2] (amino radical),86.8
C-C,[CH2]C=N + [CH2]N,72.7

## NS(=O)(=O)c1ncccc1Oc1nccc2ccccc12

bond,radicals formed,bond dissociation enthalpy (kcal/mol)
C-H,NS(=O)(=O)c1ncccc1Oc1nccc2ccc[c]c12 + [H] (hydrogen atom),114.7
C-H,NS(=O)(=O)c1ncccc1Oc1nc[c]c2ccccc12 + [H] (hydrogen atom),114.7
C-H,NS(=O)(=O)c1nc[c]cc1Oc1nccc2ccccc12 + [H] (hydrogen atom),113.6
C-H,NS(=O)(=O)c1ncccc1Oc1nccc2[c]cccc12 + [H] (hydrogen atom),113.5
C-H,NS(=O)(=O)c1ncccc1Oc1nccc2cc[c]cc12 + [H] (hydrogen atom),113.1
C-H,NS(=O)(=O)c1ncccc1Oc1nccc2c[c]ccc12 + [H] (hydrogen atom),112.6
C-H,NS(=O)(=O)c1ncc[c]c1Oc1nccc2ccccc12 + [H] (hydrogen atom),112.4
C-H,NS(=O)(=O)c1ncccc1Oc1n[c]cc2ccccc12 + [H] (hydrogen atom),109.8
C-H,NS(=O)(=O)c1n[c]ccc1Oc1nccc2ccccc12 + [H] (hydrogen atom),109.2
N-H,[NH]S(=O)(=O)c1ncccc1Oc1nccc2ccccc12 + [H] (hydrogen atom),107.0
C-O,NS(=O)(=O)c1ncccc1[O] + [c]1nccc2ccccc12,86.2
C-O,NS(=O)(=O)c1[c]cccn1 + [O]c1nccc2ccccc12,84.0
N-S,[NH2] (amino radical) + O=[S](=O)c1ncccc1Oc1nccc2ccccc12,79.7
C-S,N[S](=O)=O + [c]1ncccc1Oc1nccc2ccccc12,78.9

## O=CCC=CS

bond,radicals formed,bond dissociation enthalpy (kcal/mol)
C-H,O=CC[C]=CS + [H] (hydrogen atom),108.7
C-H,O=CCC=[C]S + [H] (hydrogen atom),105.3
C-C,[CH2]C=O + [CH]=CS,94.0
C-H,O=[C]CC=CS + [H] (hydrogen atom),89.6
C-S,[CH]=CCC=O + [SH] (sulfanyl radical),87.2
S-H,O=CCC=C[S] + [H] (hydrogen atom),80.1
C-H,O=C[CH]C=CS + [H] (hydrogen atom),77.2
C-C,[CH]=O (formyl radical) + [CH2]C=CS,66.2

## C#CCNS(=O)(=O)C[N+](=O)[O-]

bond,radicals formed,bond dissociation enthalpy (kcal/mol)
C-H,[C]#CCNS(=O)(=O)C[N+](=O)[O-] + [H] (hydrogen atom),133.9
C-C,[C]#C + [CH2]NS(=O)(=O)C[N+](=O)[O-],118.9
N-H,C#CC[N]S(=O)(=O)C[N+](=O)[O-] + [H] (hydrogen atom),106.8
C-H,C#CCNS(=O)(=O)[CH][N+](=O)[O-] + [H] (hydrogen atom),100.5
C-H,C#C[CH]NS(=O)(=O)C[N+](=O)[O-] + [H] (hydrogen atom),85.7
C-N,C#C[CH2] + [NH]S(=O)(=O)C[N+](=O)[O-],80.6
N-S,C#CC[NH] + O=[N+]([O-])C[S](=O)=O,79.0
C-S,C#CCN[S](=O)=O + [CH2][N+](=O)[O-],68.0
C-N,C#CCNS([CH2])(=O)=O + O=[N+][O-],56.5

## C(#CCC1CC1)CC1CC1

bond,radicals formed,bond dissociation enthalpy (kcal/mol)
C-C,[C]#CCC1CC1 + [CH2]C1CC1,121.7
C-H,C(#CCC1CC1)CC1[CH]C1 + [H] (hydrogen atom),108.9
C-H,C(#CCC1CC1)C[C]1CC1 + [H] (hydrogen atom),106.9
C-C,[CH2]C#CCC1CC1 + [CH]1CC1,87.2
C-H,C(#CCC1CC1)[CH]C1CC1 + [H] (hydrogen atom),86.1

## NC(=O)CC#CCS

bond,radicals formed,bond dissociation enthalpy (kcal/mol)
C-C,[CH2]C(N)=O + [C]#CCS,122.9
C-C,[C]#CCC(N)=O + [CH2]S,117.6
N-H,[NH]C(=O)CC#CCS + [H] (hydrogen atom),115.2
C-N,[NH2] (amino radical) + O=[C]CC#CCS,101.9
S-H,NC(=O)CC#CC[S] + [H] (hydrogen atom),87.6
C-H,NC(=O)[CH]C#CCS + [H] (hydrogen atom),86.3
C-H,NC(=O)CC#C[CH]S + [H] (hydrogen atom),84.1
C-C,N[C]=O + [CH2]C#CCS,77.0
C-S,[CH2]C#CCC(N)=O + [SH] (sulfanyl radical),62.3

## CCC1CCC1C(F)(F)F

bond,radicals formed,bond dissociation enthalpy (kcal/mol)
C-F,CCC1CCC1[C](F)F + [F] (fluorine atom),127.4
C-C,CCC1[CH]CC1 + F[C](F)F,103.4
C-H,CCC1CC[C]1C(F)(F)F + [H] (hydrogen atom),102.1
C-H,[CH2]CC1CCC1C(F)(F)F + [H] (hydrogen atom),101.6
C-H,CCC1C[CH]C1C(F)(F)F + [H] (hydrogen atom),101.0
C-H,CCC1[CH]CC1C(F)(F)F + [H] (hydrogen atom),100.8
C-H,CC[C]1CCC1C(F)(F)F + [H] (hydrogen atom),99.1
C-H,C[CH]C1CCC1C(F)(F)F + [H] (hydrogen atom),98.3
C-C,[CH2]C (ethyl radical) + FC(F)(F)C1[CH]CC1,91.0
C-C,[CH3] (methyl radical) + [CH2]C1CCC1C(F)(F)F,89.4